Calculated bond lengths and angles (isolated molecules, atoms numbered as in the SMILES, hydrogens last):

CC(C)(C)CC(=O)/C=C/O

bond: length (Å)
- C1-C2: 1.529
- C2-C3: 1.528
- C2-C4: 1.528
- C2-C5: 1.530
- C5-C6: 1.515
- C6=O7: 1.217
- C6-C8: 1.478
- C8=C9: 1.339
- C9-O10: 1.345
- C1-H11: 1.091
- C1-H12: 1.091
- C1-H13: 1.091
- C3-H14: 1.091
- C3-H15: 1.092
- C3-H16: 1.087
- C4-H17: 1.092
- C4-H18: 1.087
- C4-H19: 1.091
- C5-H20: 1.096
- C5-H21: 1.096
- C8-H22: 1.083
- C9-H23: 1.080
- O10-H24: 0.962

angle: value (degrees)
- C1-C2-C3: 108.8
- C1-C2-C4: 108.8
- C1-C2-C5: 107.3
- C3-C2-C4: 110.2
- C3-C2-C5: 110.8
- C4-C2-C5: 110.7
- C2-C5-C6: 118.6
- C5-C6-O7: 123.7
- C5-C6-C8: 114.3
- O7-C6-C8: 122.0
- C6-C8-C9: 119.7
- C8-C9-O10: 126.6

CC(C)(C)CC(=O)/C=C\O

bond: length (Å)
- C1-C2: 1.526
- C2-C3: 1.527
- C2-C4: 1.527
- C2-C5: 1.546
- C5-C6: 1.506
- C6=O7: 1.240
- C6-C8: 1.448
- C8=C9: 1.356
- C9-O10: 1.321
- C1-H11: 1.090
- C1-H12: 1.091
- C1-H13: 1.089
- C3-H14: 1.092
- C3-H15: 1.090
- C3-H16: 1.090
- C4-H17: 1.091
- C4-H18: 1.091
- C4-H19: 1.091
- C5-H20: 1.091
- C5-H21: 1.092
- C8-H22: 1.078
- C9-H23: 1.082
- O10-H24: 0.992

angle: value (degrees)
- C1-C2-C3: 109.7
- C1-C2-C4: 109.2
- C1-C2-C5: 110.6
- C3-C2-C4: 109.1
- C3-C2-C5: 110.8
- C4-C2-C5: 107.3
- C2-C5-C6: 114.0
- C5-C6-O7: 119.8
- C5-C6-C8: 119.3
- O7-C6-C8: 120.9
- C6-C8-C9: 120.2
- C8-C9-O10: 124.4

CCc1cc(NC(C)=O)ccn1

bond: length (Å)
- C1-C2: 1.527
- C2-C3: 1.502
- C3:C4: 1.395
- C4:C5: 1.392
- C5-N6: 1.398
- N6-C7: 1.375
- C7-C8: 1.510
- C7=O9: 1.213
- C5:C10: 1.395
- C10:C11: 1.383
- C11:N12: 1.335
- N12:C3: 1.338
- C1-H13: 1.088
- C1-H14: 1.090
- C1-H15: 1.089
- C2-H16: 1.090
- C2-H17: 1.090
- C4-H18: 1.076
- N6-H19: 1.005
- C8-H20: 1.088
- C8-H21: 1.090
- C8-H22: 1.085
- C10-H23: 1.082
- C11-H24: 1.083

angle: value (degrees)
- C1-C2-C3: 111.2
- C2-C3-C4: 120.4
- C2-C3-N12: 116.1
- C4-C3-N12: 123.5
- C3-C4-C5: 118.6
- C4-C5-N6: 124.1
- C4-C5-C10: 118.2
- N6-C5-C10: 117.7
- C5-N6-C7: 128.5
- N6-C7-C8: 113.8
- N6-C7-O9: 123.7
- C8-C7-O9: 122.5
- C5-C10-C11: 118.6
- C10-C11-N12: 124.1

C[C@H](NO)O[C@@H](CO)Cc1ccnnn1

bond: length (Å)
- C1-C2: 1.512
- C2-N3: 1.442
- N3-O4: 1.434
- C2-O5: 1.423
- O5-C6: 1.432
- C6-C7: 1.519
- C7-O8: 1.413
- C6-C9: 1.523
- C9-C10: 1.494
- C10:C11: 1.384
- C11:C12: 1.378
- C12:N13: 1.336
- N13:N14: 1.321
- N14:N15: 1.320
- N15:C10: 1.340
- C1-H16: 1.087
- C1-H17: 1.087
- C1-H18: 1.090
- C2-H19: 1.092
- N3-H20: 1.017
- O4-H21: 0.960
- C6-H22: 1.092
- C7-H23: 1.089
- C7-H24: 1.096
- O8-H25: 0.962
- C9-H26: 1.089
- C9-H27: 1.089
- C11-H28: 1.080
- C12-H29: 1.081

angle: value (degrees)
- C1-C2-N3: 108.3
- C1-C2-O5: 108.1
- N3-C2-O5: 112.4
- C2-N3-O4: 107.8
- C2-O5-C6: 115.9
- O5-C6-C7: 108.2
- O5-C6-C9: 107.1
- C7-C6-C9: 112.3
- C6-C7-O8: 111.4
- C6-C9-C10: 110.3
- C9-C10-C11: 123.4
- C9-C10-N15: 115.8
- C11-C10-N15: 120.7
- C10-C11-C12: 115.6

C=C(C)/C=N/OC(=O)C[S@](C)=O

bond: length (Å)
- C1=C2: 1.340
- C2-C3: 1.497
- C2-C4: 1.458
- C4=N5: 1.279
- N5-O6: 1.419
- O6-C7: 1.361
- C7=O8: 1.196
- C7-C9: 1.503
- C9-S10: 1.829
- S10-C11: 1.793
- S10=O12: 1.478
- C1-H13: 1.081
- C1-H14: 1.080
- C3-H15: 1.089
- C3-H16: 1.089
- C3-H17: 1.087
- C4-H18: 1.087
- C9-H19: 1.087
- C9-H20: 1.086
- C11-H21: 1.089
- C11-H22: 1.088
- C11-H23: 1.087

angle: value (degrees)
- C1-C2-C3: 123.7
- C1-C2-C4: 118.0
- C3-C2-C4: 118.3
- C2-C4-N5: 119.3
- C4-N5-O6: 108.2
- N5-O6-C7: 112.4
- O6-C7-O8: 125.7
- O6-C7-C9: 108.9
- O8-C7-C9: 125.4
- C7-C9-S10: 111.1
- C9-S10-C11: 96.4
- C9-S10-O12: 105.4
- C11-S10-O12: 106.9